Geometry of O=S(=O)(CS[C@@H]1C[C@H]2[C@@H](CCO)CN[C@@H]2CN1)c1cccnc1, C15H23N3O3S2, calculated (isolated molecules, Å, at the energy minimum):

46
O=S(=O)(CS[C@@H]1C[C@H]2[C@@H](CCO)CN[C@@H]2CN1)c1cccnc1
C -2.706 -0.482 2.088
N 1.400 -1.542 4.241
C 2.470 0.270 -2.772
N -0.412 1.801 0.535
C -1.367 0.885 -0.009
C -1.092 0.615 -1.491
H 1.604 2.188 0.862
H -0.653 2.029 1.490
H 0.884 -1.176 -3.250
C 0.971 -0.114 -3.009
C 0.990 1.401 0.428
C -1.272 -1.975 4.980
C -0.902 -0.895 4.190
O -3.231 0.193 4.535
H 2.830 -0.081 -0.793
N 2.626 0.724 -1.376
C -0.271 -2.842 5.391
H 0.773 -0.767 -5.673
C 1.036 -2.586 4.992
H -2.364 1.303 0.128
H -0.733 0.508 -4.177
C 0.347 0.685 -4.148
H -1.802 -0.120 -1.871
H -3.473 0.214 1.744
C 0.349 0.162 -1.630
H -2.305 -2.110 5.270
H -0.493 -3.698 6.012
H -1.246 1.554 -2.027
C 1.292 1.201 -1.036
H 0.480 -0.746 -1.026
H 0.494 1.756 -3.989
H 1.836 -3.249 5.294
H 0.730 0.145 3.256
C 0.436 -0.709 3.850
H 1.198 0.463 0.967
H 1.137 2.156 -1.551
H 2.006 0.479 -5.512
S -2.125 0.233 3.623
S -1.466 -0.797 0.835
O -1.476 1.479 3.325
H -3.182 -1.425 2.354
H 2.736 1.100 -3.429
O 0.405 1.074 -6.562
H -0.544 0.940 -6.585
C 0.932 0.302 -5.495
H 3.158 -0.547 -2.979

Rotational constants (GHz): 0.485, 0.103, 0.094